# Geometry and vibrations, calculated (isolated molecules, Å, at the energy minimum)

## C1CC[C@]23NCCC[C@@H]2CCC[C@@H]3NC1, C13H24N2

Frequencies (harmonic, cm-1): 71, 134, 162, 181, 187, 205, 272, 275, 307, 332, 352, 365, 405, 416, 428, 465, 477, 518, 537, 571, 583, 599, 685, 716, 765, 796, 811, 849, 868, 872, 890, 901, 909, 932, 945, 977, 984, 1001, 1020, 1037, 1053, 1065, 1088, 1110, 1111, 1131, 1150, 1153, 1165, 1180, 1191, 1208, 1215, 1231, 1249, 1261, 1270, 1287, 1299, 1306, 1314, 1331, 1348, 1350, 1367, 1371, 1376, 1380, 1384, 1388, 1392, 1397, 1405, 1414, 1425, 1474, 1480, 1487, 1488, 1491, 1494, 1501, 1504, 1507, 1509, 1514, 1522, 2947, 2988, 2992, 3020, 3023, 3026, 3028, 3028, 3032, 3034, 3039, 3053, 3062, 3067, 3068, 3071, 3075, 3076, 3081, 3086, 3087, 3098, 3541, 3548
Zero-point energy: 9.931 eV
Entropy at 298.15 K (vibrations below 60 cm^-1 counted as 60): 455.3 J/(mol K)
Rotational constants (GHz): 0.815, 0.632, 0.443

39
C1CC[C@]23NCCC[C@@H]2CCC[C@@H]3NC1
H -3.41 -1.14 0.21
C 0.65 0.45 1.30
H -1.31 -1.23 1.25
C -1.77 1.31 -1.58
H 2.29 -2.29 2.33
C 0.40 -0.83 -0.90
H 0.05 1.09 1.95
H 1.56 -3.69 0.58
H 0.14 -3.10 1.42
C 0.37 -2.33 -0.60
H 2.58 -1.38 0.86
H 1.44 -0.52 -1.04
H -2.25 -1.39 -1.09
H 1.35 -0.43 2.97
H -2.04 2.30 -1.95
H -3.74 0.43 -1.72
H 2.42 3.01 -0.27
H -1.41 0.74 -2.44
C 1.79 -1.78 1.51
C -0.28 0.12 0.12
H 1.02 3.21 0.77
H -0.65 -2.69 -0.69
H 1.07 1.62 -1.83
N -1.52 -0.42 0.68
C 0.95 -2.80 0.75
H -1.08 2.06 0.27
C 1.51 2.51 0.09
C -0.66 1.47 -0.54
H 2.46 1.50 1.75
C -2.98 0.62 -0.96
H 0.24 3.14 -1.54
C 1.88 1.25 0.86
H 2.54 0.63 0.24
H 0.93 -2.81 -1.40
C 0.56 2.21 -1.06
H -0.06 -0.70 -1.88
H -3.42 1.27 -0.20
C -2.56 -0.69 -0.31
N 0.95 -0.74 2.10

## C1CC[C@]23NCCC[C@@H]2SCC[C@@H]3OC1, C12H21NOS

Frequencies (harmonic, cm-1): 112, 117, 145, 170, 181, 200, 245, 263, 289, 322, 336, 342, 359, 382, 400, 452, 458, 510, 522, 540, 586, 622, 689, 708, 739, 786, 800, 815, 846, 876, 893, 898, 925, 953, 967, 989, 991, 1014, 1041, 1045, 1056, 1065, 1096, 1120, 1133, 1145, 1162, 1169, 1183, 1188, 1213, 1236, 1242, 1246, 1265, 1276, 1312, 1316, 1321, 1335, 1347, 1354, 1370, 1373, 1382, 1386, 1392, 1395, 1404, 1413, 1417, 1472, 1474, 1481, 1486, 1493, 1498, 1500, 1506, 1508, 1520, 2983, 2998, 3018, 3020, 3028, 3033, 3034, 3038, 3042, 3045, 3060, 3074, 3076, 3086, 3090, 3091, 3098, 3106, 3109, 3114, 3504
Zero-point energy: 8.829 eV
Entropy at 298.15 K (vibrations below 60 cm^-1 counted as 60): 461.3 J/(mol K)
Rotational constants (GHz): 0.710, 0.583, 0.397

36
C1CC[C@]23NCCC[C@@H]2SCC[C@@H]3OC1
C 1.20 2.81 -0.74
H 1.20 2.85 -1.83
C -0.84 1.37 -0.66
C 0.00 0.15 -0.19
O 0.20 -2.26 -0.81
H 2.09 1.64 0.82
C -2.05 -1.36 -0.65
H -2.90 -0.02 -2.12
H -2.21 -1.60 0.40
H 2.01 -0.19 2.00
H -0.27 2.81 0.84
H 1.46 0.18 -1.63
H 3.00 1.62 -0.68
S -2.58 1.31 -0.16
H -4.00 -0.46 -0.81
H 1.66 3.74 -0.38
H -2.31 -2.25 -1.22
C 0.37 -2.81 0.49
H 1.85 -2.83 2.02
H 0.63 -3.85 0.31
C 1.11 -0.81 1.95
H -0.49 -0.84 -2.00
C 1.49 -2.13 1.26
H -0.84 1.35 -1.76
C -2.97 -0.22 -1.04
C -0.24 2.71 -0.24
H -0.99 -0.47 1.61
N 1.39 0.32 -0.63
H -0.57 -2.79 1.05
C -0.04 -0.01 1.33
H 0.83 -1.01 2.99
H -0.85 3.52 -0.65
H 2.30 -1.96 0.56
C -0.57 -1.08 -0.93
H -0.06 0.97 1.81
C 1.99 1.60 -0.27